# Conformers, calculated (isolated molecules, atoms numbered as in the SMILES, hydrogens last, ±0.4 kJ/mol)

## C1CCC(N[C@@]23CCCC[C@H]2SCCC3)C1

conformer: shape, ΔE (kJ/mol)
- 1: C3-C4-N5-C6 -74°; C4-N5-C6-C7 82°; N5 on C6 axial; C15 on C6 equatorial; S12 on C11 equatorial; N5 on C6 axial; C7 on C6 equatorial; C10 on C11 equatorial, 0.0
- 2: C3-C4-N5-C6 -172°; C4-N5-C6-C7 33°; N5 on C6 axial; C15 on C6 equatorial; S12 on C11 equatorial; N5 on C6 axial; C7 on C6 equatorial; C10 on C11 equatorial, 12.0
- 3: C3-C4-N5-C6 104°; C4-N5-C6-C7 73°, 25.8
- 4: C3-C4-N5-C6 143°; C4-N5-C6-C7 67°, 26.0

## C1CC[C@@H](N[C@@H]2CC[C@H]3OCOC[C@@H]3S2)SC1

- 1: C3-C4-N5-C6 -174°; C4-N5-C6-C7 -170°, 0.0
- 2: C3-C4-N5-C6 -64°; C4-N5-C6-C7 -67°; N5 on C4 equatorial; N5 on C6 equatorial; O10 on C9 equatorial; C13 on C14 equatorial; C8 on C9 equatorial; S15 on C14 equatorial, 6.0
- 3: C3-C4-N5-C6 47°; C4-N5-C6-C7 -177°, 6.4
- 4: C3-C4-N5-C6 89°; C4-N5-C6-C7 -63°; N5 on C4 equatorial; N5 on C6 equatorial; O10 on C9 equatorial; C13 on C14 equatorial; C8 on C9 equatorial; S15 on C14 equatorial, 6.5
- 5: C3-C4-N5-C6 -50°; C4-N5-C6-C7 -68°, 14.9

## C1CC[C@@H](N[C@H]2CC[C@@H]3OCOC[C@@H]3S2)SC1

- 1: C3-C4-N5-C6 -168°; C4-N5-C6-C7 86°, 0.0
- 2: C3-C4-N5-C6 -166°; C4-N5-C6-C7 82°, 1.1
- 3: C3-C4-N5-C6 -168°; C4-N5-C6-C7 80°, 1.7
- 4: C3-C4-N5-C6 72°; C4-N5-C6-C7 129°, 2.0
- 5: C3-C4-N5-C6 -151°; C4-N5-C6-C7 -84°, 6.3

## C1CC[C@@H](NC[C@@]23CCCC[C@@H]2[C@H]2NCC[C@H]23)OC1

- 1: C3-C4-N5-C6 -175°; C4-N5-C6-C7 -174°; N5-C6-C7-C8 70°, 0.0
- 2: C3-C4-N5-C6 -175°; C4-N5-C6-C7 -97°; N5-C6-C7-C8 -49°, 9.6
- 3: C3-C4-N5-C6 -177°; C4-N5-C6-C7 176°; N5-C6-C7-C8 65°, 16.8
- 4: C3-C4-N5-C6 -177°; C4-N5-C6-C7 -178°; N5-C6-C7-C8 -64°, 17.6
- 5: C3-C4-N5-C6 -176°; C4-N5-C6-C7 -175°; N5-C6-C7-C8 -61°, 20.1

## C1CC[C@@H](NC[C@@]23CCCC[C@H]2[C@@H]2NCC[C@@H]23)OC1

- 1: C3-C4-N5-C6 -180°; C4-N5-C6-C7 65°; N5-C6-C7-C8 49°; N5 on C4 equatorial; C6 on C7 axial; C17 on C7 equatorial; C13 on C12 equatorial, 0.0
- 2: C3-C4-N5-C6 50°; C4-N5-C6-C7 164°; N5-C6-C7-C8 70°; N5 on C4 equatorial; C6 on C7 axial; C17 on C7 equatorial; C13 on C12 equatorial, 17.1
- 3: C3-C4-N5-C6 -83°; C4-N5-C6-C7 174°; N5-C6-C7-C8 -172°; N5 on C4 equatorial; C6 on C7 axial; C17 on C7 equatorial; C13 on C12 equatorial, 18.6
- 4: C3-C4-N5-C6 -164°; C4-N5-C6-C7 -178°; N5-C6-C7-C8 65°, 18.8
- 5: C3-C4-N5-C6 -170°; C4-N5-C6-C7 -115°; N5-C6-C7-C8 -155°; N5 on C4 equatorial; C6 on C7 axial; C17 on C7 equatorial; C13 on C12 equatorial, 20.1

## C1CCC(NC[C@@]23CCCNCC[C@H]2CCC3)CC1

- 1: C3-C4-N5-C6 69°; C4-N5-C6-C7 115°; N5-C6-C7-C8 60°; N5 on C4 equatorial, 0.0
- 2: C3-C4-N5-C6 77°; C4-N5-C6-C7 -178°; N5-C6-C7-C8 56°; N5 on C4 equatorial, 4.8
- 3: C3-C4-N5-C6 -74°; C4-N5-C6-C7 167°; N5-C6-C7-C8 57°; N5 on C4 equatorial, 9.4
- 4: C3-C4-N5-C6 -178°; C4-N5-C6-C7 179°; N5-C6-C7-C8 63°, 16.0
- 5: C3-C4-N5-C6 80°; C4-N5-C6-C7 -166°; N5-C6-C7-C8 169°; N5 on C4 axial, 17.1